Effects of one substituent (calculated, isolated molecules, 298.15 K, machine-learned potential, ±2 kJ/mol)

**Bond dissociation enthalpy**

substituent: molecule, product, bond dissociation enthalpy (kJ/mol)
vinyl: C=CCN(C=O)CC(C)(C)C, [CH2]C=C + CC(C)(C)C[N]C=O, 325.7
methoxycarbonyl: COC(=O)CN(C=O)CC(C)(C)C, [CH2]C(=O)OC + CC(C)(C)C[N]C=O, 367.0
H: CN(C=O)CC(C)(C)C, [CH3] + CC(C)(C)C[N]C=O, 381.0
chloromethyl: CC(C)(C)CN(C=O)CCCl, CC(C)(C)C[N]C=O + [CH2]CCl, 387.1
carboxymethyl: CC(C)(C)CN(C=O)CCC(=O)O, CC(C)(C)C[N]C=O + [CH2]CC(=O)O, 391.8
cyanomethyl: CC(C)(C)CN(C=O)CCC#N, CC(C)(C)C[N]C=O + [CH2]CC#N, 394.9

substituent: molecule, product, bond dissociation enthalpy (kJ/mol)
methylthio: CSCCC(C)c1ccccc1, CSC[CH]C(C)c1ccccc1 + [H], 409.7
bromo: CC(CCBr)c1ccccc1, CC([CH]CBr)c1ccccc1 + [H], 411.7
aminomethyl: CC(CCCN)c1ccccc1, CC([CH]CCN)c1ccccc1 + [H], 411.8
carbamoyl: CC(CCC(N)=O)c1ccccc1, CC([CH]CC(N)=O)c1ccccc1 + [H], 415.0
methyl: CCCC(C)c1ccccc1, CC[CH]C(C)c1ccccc1 + [H], 415.5
vinyl: C=CCCC(C)c1ccccc1, C=CC[CH]C(C)c1ccccc1 + [H], 416.1
amino: CC(CCN)c1ccccc1, CC([CH]CN)c1ccccc1 + [H], 417.2
methoxycarbonyl: COC(=O)CCC(C)c1ccccc1, COC(=O)C[CH]C(C)c1ccccc1 + [H], 418.3
carboxy: CC(CCC(=O)O)c1ccccc1, CC([CH]CC(=O)O)c1ccccc1 + [H], 418.3
acetamido: CC(=O)NCCC(C)c1ccccc1, CC(=O)NC[CH]C(C)c1ccccc1 + [H], 418.4
ethynyl: C#CCCC(C)c1ccccc1, C#CC[CH]C(C)c1ccccc1 + [H], 421.1
cyano: CC(CCC#N)c1ccccc1, CC([CH]CC#N)c1ccccc1 + [H], 422.0

**Deprotonation enthalpy**

substituent: molecule, product, deprotonation enthalpy (kJ/mol)
methylsulfonyl: CS(=O)(=O)C1CC=CC(=O)C1, CS(=O)(=O)C1[CH-]C(=O)C=CC1, 1483.6
cyano: N#CC1CC=CC(=O)C1, N#CC1[CH-]C(=O)C=CC1, 1485.4
carboxy: O=C1C=CCC(C(=O)O)C1, O=C1C=CCC(C(=O)O)[CH-]1, 1502.8
4-pyridyl: O=C1C=CCC(c2ccncc2)C1, O=C1C=CCC(c2ccncc2)[CH-]1, 1502.9
chloromethyl: O=C1C=CCC(CCl)C1, O=C1C=CCC(CCl)[CH-]1, 1508.4
methoxycarbonyl: COC(=O)C1CC=CC(=O)C1, COC(=O)C1[CH-]C(=O)C=CC1, 1516.8
4-methoxyphenyl: COc1ccc(C2CC=CC(=O)C2)cc1, COc1ccc(C2[CH-]C(=O)C=CC2)cc1, 1524.0
aminomethyl: NCC1CC=CC(=O)C1, NCC1[CH-]C(=O)C=CC1, 1525.9
benzyl: O=C1C=CCC(Cc2ccccc2)C1, O=C1C=CCC(Cc2ccccc2)[CH-]1, 1526.6
vinyl: C=CC1CC=CC(=O)C1, C=CC1[CH-]C(=O)C=CC1, 1528.5
isopropyl: CC(C)C1CC=CC(=O)C1, CC(C)C1[CH-]C(=O)C=CC1, 1536.2
cyclobutyl: O=C1C=CCC(C2CCC2)C1, O=C1C=CCC(C2CCC2)[CH-]1, 1536.6